Calculated vibrations (gas phase, harmonic)

CC#C[C@@H]1COC(=O)[C@@H]1c1ccccc1, C13H12O2:

Frequencies (harmonic, cm-1): 29, 34, 48, 66, 92, 124, 152, 225, 242, 276, 292, 328, 410, 419, 468, 490, 503, 540, 626, 664, 693, 710, 717, 766, 813, 857, 858, 903, 927, 949, 987, 1006, 1019, 1044, 1054, 1055, 1059, 1075, 1094, 1106, 1173, 1177, 1192, 1209, 1215, 1234, 1267, 1277, 1324, 1341, 1358, 1376, 1406, 1420, 1488, 1491, 1491, 1528, 1535, 1633, 1654, 1853, 2322, 3048, 3049, 3071, 3111, 3123, 3126, 3148, 3171, 3176, 3188, 3197, 3209
Zero-point energy: 570 kJ/mol
Entropy at 298.15 K (vibrations below 60 cm^-1 counted as 60): 490.6 J/(mol K)
Rotational constants (GHz): 0.713, 0.585, 0.377

CS(=O)(=O)c1nnc2nnoc2c1F, C5H3FN4O3S:

Frequencies (harmonic, cm-1): 34, 68, 137, 173, 206, 209, 218, 246, 276, 280, 315, 330, 435, 487, 515, 535, 575, 581, 632, 686, 692, 714, 791, 793, 897, 966, 979, 996, 1096, 1170, 1198, 1246, 1328, 1359, 1375, 1393, 1450, 1455, 1466, 1552, 1621, 1660, 3069, 3174, 3201
Zero-point energy: 255 kJ/mol
Entropy at 298.15 K (vibrations below 60 cm^-1 counted as 60): 449.1 J/(mol K)
Rotational constants (GHz): 1.536, 0.431, 0.361

CN[C@@H]1C[C@@H](/C(Cc2csc(C(C)=O)n2)=N\O)SCC[C@@H]1Cl, C14H20ClN3O2S2:

Frequencies (harmonic, cm-1): 19, 27, 36, 48, 52, 67, 77, 104, 107, 114, 135, 144, 161, 185, 196, 212, 228, 235, 262, 275, 278, 312, 335, 340, 350, 376, 408, 410, 454, 463, 479, 482, 549, 585, 595, 605, 610, 631, 638, 682, 712, 738, 755, 780, 799, 800, 844, 852, 886, 897, 932, 939, 946, 976, 981, 1000, 1002, 1038, 1042, 1059, 1085, 1107, 1138, 1147, 1161, 1169, 1178, 1185, 1214, 1230, 1243, 1264, 1270, 1287, 1311, 1312, 1315, 1324, 1360, 1367, 1374, 1382, 1400, 1405, 1409, 1425, 1458, 1462, 1464, 1472, 1474, 1481, 1490, 1493, 1500, 1511, 1529, 1542, 1690, 1746, 2948, 2973, 3023, 3050, 3052, 3067, 3067, 3082, 3086, 3092, 3108, 3113, 3124, 3126, 3128, 3129, 3172, 3247, 3505, 3844
Zero-point energy: 883 kJ/mol
Entropy at 298.15 K (vibrations below 60 cm^-1 counted as 60): 671.8 J/(mol K)
Rotational constants (GHz): 0.267, 0.193, 0.135